Bond dissociation enthalpies (calculated, isolated molecules, 298.15 K, some bonds left out, from a machine-learned potential, ±0.5 kcal/mol)

CS(=O)(=O)CC(N=O)c1cccs1

| bond | radicals formed | bond dissociation enthalpy (kcal/mol) |
| --- | --- | --- |
| C-H | CS(=O)(=O)CC(N=O)c1cc[c]s1 + [H] (hydrogen atom) | 118.0 |
| C-H | CS(=O)(=O)CC(N=O)c1[c]ccs1 + [H] (hydrogen atom) | 116.5 |
| C-H | CS(=O)(=O)CC(N=O)c1c[c]cs1 + [H] (hydrogen atom) | 116.0 |
| C-H | [CH2]S(=O)(=O)CC(N=O)c1cccs1 + [H] (hydrogen atom) | 104.6 |
| C-C | CS(=O)(=O)C[CH]N=O + [c]1cccs1 | 79.1 |
| C-S | [CH3] (methyl radical) + O=NC(C[S](=O)=O)c1cccs1 | 73.1 |
| C-H | CS(=O)(=O)C[C](N=O)c1cccs1 + [H] (hydrogen atom) | 66.9 |
| C-C | [CH2]S(C)(=O)=O + O=N[CH]c1cccs1 | 59.5 |
| C-N | CS(=O)(=O)C[CH]c1cccs1 + [N]=O | 22.1 |

COC(=O)C(N)C(=O)OC

| bond | radicals formed | bond dissociation enthalpy (kcal/mol) |
| --- | --- | --- |
| N-H | COC(=O)C([NH])C(=O)OC + [H] (hydrogen atom) | 102.9 |
| C-H | [CH2]OC(=O)C(N)C(=O)OC + [H] (hydrogen atom) | 100.0 |
| C-O | C[O] (methoxy radical) + COC(=O)C(N)[C]=O | 99.6 |
| C-N | COC(=O)[CH]C(=O)OC + [NH2] (amino radical) | 82.3 |
| C-H | COC(=O)[C](N)C(=O)OC + [H] (hydrogen atom) | 75.6 |
| C-C | CO[C]=O + COC(=O)[CH]N | 71.5 |

O=Cc1coc(C=NO)n1

| bond | radicals formed | bond dissociation enthalpy (kcal/mol) |
| --- | --- | --- |
| C-H | O=Cc1[c]oc(C=NO)n1 + [H] (hydrogen atom) | 122.5 |
| C-C | O=Cc1co[c]n1 + [CH]=NO | 118.3 |
| C-H | O=Cc1coc([C]=NO)n1 + [H] (hydrogen atom) | 107.1 |
| C-C | [CH]=O (formyl radical) + ON=Cc1n[c]co1 | 104.3 |
| C-H | O=[C]c1coc(C=NO)n1 + [H] (hydrogen atom) | 92.1 |
| O-H | [O]N=Cc1nc(C=O)co1 + [H] (hydrogen atom) | 84.3 |
| N-O | [N]=Cc1nc(C=O)co1 + [OH] (hydroxyl radical) | 64.3 |